Conformers (calculated, gas phase, atoms numbered as in the SMILES, hydrogens last, machine-learned potential, ±0.4 kJ/mol)

**CN[C@]1(Cl)CCC[C@H](C)[C@H]([C@](C)(O)CO)N1**

| conformer | shape | energy above the lowest (kJ/mol) |
| --- | --- | --- |
| 1 | C1-N2-C3-Cl4 -59°; C8-C10-C11-C12 51°; C10-C11-O13-H35 -98°; C10-C11-C14-O15 77°; C11-C14-O15-H38 -58°; hydrogen bond O13-H···O15 2.05 Å; hydrogen bond O15-H···N16 2.01 Å | 0.00 |
| 2 | C1-N2-C3-Cl4 65°; C8-C10-C11-C12 42°; C10-C11-O13-H35 -62°; C10-C11-C14-O15 -64°; C11-C14-O15-H38 91° | 2.13 |
| 3 | C1-N2-C3-Cl4 -55°; C8-C10-C11-C12 -79°; C10-C11-O13-H35 37°; C10-C11-C14-O15 55°; C11-C14-O15-H38 51° | 3.43 |
| 4 | C1-N2-C3-Cl4 67°; C8-C10-C11-C12 -58°; C10-C11-O13-H35 -28°; C10-C11-C14-O15 170°; C11-C14-O15-H38 -47°; hydrogen bond O15-H···O13 2.21 Å | 6.74 |

**CN[C@]1(Cl)CCC[C@H](C)[C@@H]([C@@](C)(O)CO)N1**

| conformer | shape | energy above the lowest (kJ/mol) |
| --- | --- | --- |
| 1 | C1-N2-C3-Cl4 61°; C8-C10-C11-C12 -56°; C10-C11-O13-H35 163°; C10-C11-C14-O15 -174°; C11-C14-O15-H38 157°; hydrogen bond O13-H···O15 2.20 Å | 0.00 |
| 2 | C1-N2-C3-Cl4 63°; C8-C10-C11-C12 -44°; C10-C11-O13-H35 57°; C10-C11-C14-O15 -174°; C11-C14-O15-H38 45°; hydrogen bond O15-H···O13 2.28 Å | 0.42 |
| 3 | C1-N2-C3-Cl4 -52°; C8-C10-C11-C12 -71°; C10-C11-O13-H35 101°; C10-C11-C14-O15 -79°; C11-C14-O15-H38 61°; hydrogen bond O13-H···O15 2.06 Å; hydrogen bond O15-H···N16 1.96 Å | 3.19 |
| 4 | C1-N2-C3-Cl4 63°; C8-C10-C11-C12 -164°; C10-C11-O13-H35 -91°; C10-C11-C14-O15 -172°; C11-C14-O15-H38 49°; hydrogen bond O15-H···O13 2.20 Å | 3.93 |
| 5 | C1-N2-C3-Cl4 61°; C8-C10-C11-C12 -54°; C10-C11-O13-H35 -90°; C10-C11-C14-O15 -179°; C11-C14-O15-H38 59° | 3.95 |

**CN[C@]1(Cl)CCC[C@@H](C)[C@H]([C@](C)(O)CO)N1**

| conformer | shape | energy above the lowest (kJ/mol) |
| --- | --- | --- |
| 1 | C1-N2-C3-Cl4 66°; C8-C10-C11-C12 -65°; C10-C11-O13-H35 164°; C10-C11-C14-O15 59°; C11-C14-O15-H38 44°; hydrogen bond O15-H···O13 2.27 Å; hydrogen bond N16-H···O13 2.11 Å | 0.00 |
| 2 | C1-N2-C3-Cl4 64°; C8-C10-C11-C12 51°; C10-C11-O13-H35 -163°; C10-C11-C14-O15 172°; C11-C14-O15-H38 -162°; hydrogen bond O13-H···O15 2.19 Å | 7.28 |
| 3 | C1-N2-C3-Cl4 -63°; C8-C10-C11-C12 48°; C10-C11-O13-H35 -27°; C10-C11-C14-O15 169°; C11-C14-O15-H38 -43°; hydrogen bond O13-H···N16 2.20 Å; hydrogen bond O15-H···O13 2.17 Å | 7.31 |
| 4 | C1-N2-C3-Cl4 64°; C8-C10-C11-C12 -57°; C10-C11-O13-H35 36°; C10-C11-C14-O15 50°; C11-C14-O15-H38 53°; hydrogen bond O13-H···N16 2.03 Å | 8.11 |